Relaxed molecules: calculated positions (Å); atoms in the order of the SMILES, hydrogens last

O=CCCC(=O)CF:

Bonds of each atom but hydrogen, with their lengths:
O1: C2 1.20
C2: O1 1.20, C3 1.50, H9 1.10
C3: C2 1.50, C4 1.52, H10 1.09, H11 1.09
C4: C3 1.52, C5 1.51, H12 1.09, H13 1.09
C5: C4 1.51, O6 1.21, C7 1.51
O6: C5 1.21
C7: C5 1.51, F8 1.38, H14 1.09, H15 1.09
F8: C7 1.38

Double bonds: O1=C2, C5=O6

Angles: O1–C2–C3 124°, C2–C3–C4 112°, C3–C4–C5 111°, C4–C5–O6 123°, C4–C5–C7 118°, O6–C5–C7 119°, C5–C7–F8 112°

atom x y z
O1 0.42 2.15 -0.66
C2 1.40 1.47 -0.83
C3 1.38 -0.03 -0.85
C4 0.00 -0.58 -0.55
C5 -0.39 -0.32 0.89
O6 0.40 0.01 1.74
C7 -1.85 -0.47 1.26
F8 -2.58 -1.07 0.25
H9 2.38 1.94 -1.00
H10 1.73 -0.36 -1.83
H11 2.11 -0.38 -0.12
H12 -0.75 -0.14 -1.20
H13 -0.05 -1.66 -0.71
H14 -1.93 -1.08 2.16
H15 -2.26 0.52 1.45

O=C(O)CC(=O)CC(=O)CCl:

Bonds of each atom but hydrogen, with their lengths:
O1: C2 1.20
C2: O1 1.20, O3 1.34, C4 1.50
O3: C2 1.34, H12 0.97
C4: C2 1.50, C5 1.52, H13 1.09, H14 1.08
C5: C4 1.52, O6 1.20, C7 1.53
O6: C5 1.20
C7: C5 1.53, C8 1.50, H15 1.08, H16 1.09
C8: C7 1.50, O9 1.21, C10 1.52
O9: C8 1.21
C10: C8 1.52, Cl11 1.78, H17 1.08, H18 1.09
Cl11: C10 1.78

Double bonds: O1=C2, C5=O6, C8=O9

Angles: O1–C2–O3 123°, O1–C2–C4 125°, O3–C2–C4 112°, C2–C4–C5 110°, C4–C5–O6 121°, C4–C5–C7 119°, O6–C5–C7 120°, C5–C7–C8 115°, C7–C8–O9 122°, C7–C8–C10 118°, O9–C8–C10 120°, C8–C10–Cl11 109°

atom x y z
O1 -0.88 1.19 -1.02
C2 -0.91 1.63 0.10
O3 -1.90 2.41 0.56
C4 0.14 1.39 1.15
C5 1.33 0.68 0.53
O6 2.33 1.28 0.26
C7 1.25 -0.83 0.30
C8 -0.13 -1.35 0.00
O9 -1.00 -1.38 0.84
C10 -0.41 -1.84 -1.41
Cl11 0.65 -3.22 -1.77
H12 -2.54 2.50 -0.17
H13 -0.32 0.80 1.94
H14 0.47 2.34 1.55
H15 1.97 -1.08 -0.47
H16 1.57 -1.29 1.24
H17 -1.44 -2.17 -1.48
H18 -0.19 -1.05 -2.13

O=C(O)[C@@H]1CCC=C[C@H]1C(F)F:

Bonds of each atom but hydrogen, with their lengths:
O1: C2 1.20
C2: O1 1.20, O3 1.35, C4 1.50
O3: C2 1.35, H13 0.96
C4: C2 1.50, C5 1.53, C9 1.53, H14 1.09
C5: C4 1.53, C6 1.52, H15 1.10, H16 1.09
C6: C5 1.52, C7 1.50, H17 1.09, H18 1.09
C7: C6 1.50, C8 1.34, H19 1.08
C8: C7 1.34, C9 1.51, H20 1.08
C9: C4 1.53, C8 1.51, C10 1.52, H21 1.10
C10: C9 1.52, F11 1.37, F12 1.36, H22 1.09
F11: C10 1.37
F12: C10 1.36

Double bonds: O1=C2, C7=C8

Angles: O1–C2–O3 122°, O1–C2–C4 126°, O3–C2–C4 111°, C2–C4–C5 110°, C2–C4–C9 111°, C5–C4–C9 110°, C4–C5–C6 110°, C5–C6–C7 112°, C6–C7–C8 123°, C7–C8–C9 123°, C4–C9–C8 111°, C4–C9–C10 111°, C8–C9–C10 111°, C9–C10–F11 110°, C9–C10–F12 110°, F11–C10–F12 107°

atom x y z
O1 -0.45 -0.73 -2.68
C2 0.22 0.07 -2.08
O3 1.08 0.90 -2.70
C4 0.23 0.28 -0.59
C5 1.56 -0.20 -0.01
C6 1.65 0.15 1.47
C7 0.39 -0.21 2.20
C8 -0.76 -0.50 1.58
C9 -0.93 -0.46 0.08
C10 -2.26 0.17 -0.29
F11 -2.33 1.45 0.19
F12 -3.28 -0.52 0.29
H13 1.03 0.70 -3.64
H14 0.14 1.35 -0.40
H15 2.39 0.26 -0.56
H16 1.64 -1.28 -0.14
H17 1.84 1.22 1.60
H18 2.49 -0.37 1.93
H19 0.42 -0.24 3.28
H20 -1.63 -0.76 2.16
H21 -0.98 -1.48 -0.32
H22 -2.44 0.20 -1.36